Conformers, calculated (gas phase, atoms numbered as in the SMILES, hydrogens last, ±0.1 kcal/mol)

CC(=O)Oc1ccnc(C(=O)O)c1:

conformer	shape	relative energy (kcal/mol)
1	C1-C2-O4-C5 179°; C2-O4-C5-C6 -46°; N8-C9-C10-O11 -180°; C9-C10-O12-H19 0°; hydrogen bond O12-H···N8 1.98 Å	0.00
2	C1-C2-O4-C5 -179°; C2-O4-C5-C6 -43°; N8-C9-C10-O11 -180°; C9-C10-O12-H19 0°; hydrogen bond O12-H···N8 1.98 Å	0.04
3	C1-C2-O4-C5 -178°; C2-O4-C5-C6 50°; N8-C9-C10-O11 179°; C9-C10-O12-H19 -180°	3.83
4	C1-C2-O4-C5 178°; C2-O4-C5-C6 -49°; N8-C9-C10-O11 0°; C9-C10-O12-H19 -180°	5.23

CC(=O)Oc1ccnc(Cc2ccccc2)c1:

conformer	shape	relative energy (kcal/mol)
1	C1-C2-O4-C5 -179°; C2-O4-C5-C6 -132°; N8-C9-C10-C11 -111°; C9-C10-C11-C12 66°	0.00
2	C1-C2-O4-C5 -177°; C2-O4-C5-C6 48°; N8-C9-C10-C11 89°; C9-C10-C11-C12 -70°	0.04
3	C1-C2-O4-C5 178°; C2-O4-C5-C6 -56°; N8-C9-C10-C11 -113°; C9-C10-C11-C12 -114°	0.14
4	C1-C2-O4-C5 -179°; C2-O4-C5-C6 50°; N8-C9-C10-C11 -117°; C9-C10-C11-C12 -116°	0.15
5	C1-C2-O4-C5 -180°; C2-O4-C5-C6 -139°; N8-C9-C10-C11 91°; C9-C10-C11-C12 -79°	0.24

CC(=O)Oc1ccnc(Cl)c1:

conformer	shape	relative energy (kcal/mol)
1	C1-C2-O4-C5 -177°; C2-O4-C5-C6 50°	0.00
2	C1-C2-O4-C5 -176°; C2-O4-C5-C6 -133°	0.16
3	C1-C2-O4-C5 -2°; C2-O4-C5-C6 -90°	4.78

CC(=O)Oc1ccnc([N+](=O)[O-])c1:

conformer	shape	relative energy (kcal/mol)
1	C1-C2-O4-C5 177°; C2-O4-C5-C6 -45°; N8-C9-N10-O11 180°	0.00
2	C1-C2-O4-C5 -8°; C2-O4-C5-C6 109°; N8-C9-N10-O11 -177°	5.45

CC(=O)Oc1ccncc1:

conformer	shape	relative energy (kcal/mol)
1	C1-C2-O4-C5 -179°; C2-O4-C5-C6 -132°	0.00
2	C1-C2-O4-C5 0°; C2-O4-C5-C6 92°	4.42

CC(=O)c1cc(C#N)ccn1:

conformer	shape	relative energy (kcal/mol)
1	C1-C2-C4-C5 180°	0.00
2	C1-C2-C4-C5 0°	5.57